# Enthalpies of homolysis (calculated, isolated molecules, 298.15 K, ±2 kJ/mol)

## O=[N+]([O-])c1ccc(C=CC2CC2)cc1

| bond | radicals formed | enthalpy of homolysis (kJ/mol) |
| --- | --- | --- |
| C-C | O=[N+]([O-])c1cc[c]cc1 + [CH]=CC1CC1 | 490 |
| C-C | [CH]=Cc1ccc([N+](=O)[O-])cc1 + [CH]1CC1 | 463 |
| C-H | O=[N+]([O-])c1[c]cc(C=CC2CC2)cc1 + [H] (hydrogen atom) | 483 |
| C-H | O=[N+]([O-])c1c[c]c(C=CC2CC2)cc1 + [H] (hydrogen atom) | 471 |
| C-H | O=[N+]([O-])c1ccc([C]=CC2CC2)cc1 + [H] (hydrogen atom) | 427 |
| C-H | O=[N+]([O-])c1ccc(C=[C]C2CC2)cc1 + [H] (hydrogen atom) | 444 |
| C-H | O=[N+]([O-])c1ccc(C=C[C]2CC2)cc1 + [H] (hydrogen atom) | 374 |
| C-H | O=[N+]([O-])c1ccc(C=CC2[CH]C2)cc1 + [H] (hydrogen atom) | 452 |
| C-N | O=[N+][O-] + [c]1ccc(C=CC2CC2)cc1 | 312 |

## COCNC(=O)C(N)C(N)=O

| bond | radicals formed | enthalpy of homolysis (kJ/mol) |
| --- | --- | --- |
| C-O | [CH3] (methyl radical) + NC(=O)C(N)C(=O)NC[O] | 354 |
| C-O | C[O] (methoxy radical) + [CH2]NC(=O)C(N)C(N)=O | 342 |
| C-N | [CH2]OC + [NH]C(=O)C(N)C(N)=O | 412 |
| C-N | COC[NH] + NC(=O)C(N)[C]=O | 439 |
| C-C | COCN[C]=O + N[CH]C(N)=O | 318 |
| C-N | COCNC(=O)[CH]C(N)=O + [NH2] (amino radical) | 353 |
| C-C | COCNC(=O)[CH]N + N[C]=O | 344 |
| C-N | COCNC(=O)C(N)[C]=O + [NH2] (amino radical) | 444 |
| C-H | [CH2]OCNC(=O)C(N)C(N)=O + [H] (hydrogen atom) | 405 |
| C-H | CO[CH]NC(=O)C(N)C(N)=O + [H] (hydrogen atom) | 393 |
| N-H | COC[N]C(=O)C(N)C(N)=O + [H] (hydrogen atom) | 467 |
| C-H | COCNC(=O)[C](N)C(N)=O + [H] (hydrogen atom) | 333 |
| N-H | COCNC(=O)C([NH])C(N)=O + [H] (hydrogen atom) | 425 |
| N-H | COCNC(=O)C(N)C([NH])=O + [H] (hydrogen atom) | 478 |

## O=CCNC(=O)OCc1ccccc1

| bond | radicals formed | enthalpy of homolysis (kJ/mol) |
| --- | --- | --- |
| C-C | [CH]=O (formyl radical) + [CH2]NC(=O)OCc1ccccc1 | 325 |
| C-N | [CH2]C=O + [NH]C(=O)OCc1ccccc1 | 375 |
| C-N | [NH]CC=O + O=[C]OCc1ccccc1 | 427 |
| C-O | O=[C]NCC=O + [O]Cc1ccccc1 | 418 |
| C-O | [O]C(=O)NCC=O + [CH2]c1ccccc1 (benzyl radical) | 323 |
| C-C | [CH2]OC(=O)NCC=O + [c]1ccccc1 (phenyl radical) | 426 |
| C-H | O=[C]CNC(=O)OCc1ccccc1 + [H] (hydrogen atom) | 380 |
| C-H | O=C[CH]NC(=O)OCc1ccccc1 + [H] (hydrogen atom) | 332 |
| N-H | O=CC[N]C(=O)OCc1ccccc1 + [H] (hydrogen atom) | 463 |
| C-H | O=CCNC(=O)O[CH]c1ccccc1 + [H] (hydrogen atom) | 360 |
| C-H | O=CCNC(=O)OCc1[c]cccc1 + [H] (hydrogen atom) | 472 |
| C-H | O=CCNC(=O)OCc1c[c]ccc1 + [H] (hydrogen atom) | 471 |
| C-H | O=CCNC(=O)OCc1cc[c]cc1 + [H] (hydrogen atom) | 472 |

## CC(CBr)C(=O)N=[N+]=[N-]

| bond | radicals formed | enthalpy of homolysis (kJ/mol) |
| --- | --- | --- |
| C-C | [CH3] (methyl radical) + [N-]=[N+]=NC(=O)[CH]CBr | 343 |
| C-C | C[CH]C(=O)N=[N+]=[N-] + [CH2]Br | 336 |
| C-Br | [CH2]C(C)C(=O)N=[N+]=[N-] + [Br] (bromine atom) | 296 |
| C-C | C[CH]CBr + [N-]=[N+]=N[C]=O | 353 |
| C-N | CC([C]=O)CBr + [N]=[N+]=[N-] | 328 |
| C-H | [CH2]C(CBr)C(=O)N=[N+]=[N-] + [H] (hydrogen atom) | 428 |
| C-H | C[C](CBr)C(=O)N=[N+]=[N-] + [H] (hydrogen atom) | 369 |
| C-H | CC([CH]Br)C(=O)N=[N+]=[N-] + [H] (hydrogen atom) | 415 |

## C1NCC2CNSC2N1

| bond | radicals formed | enthalpy of homolysis (kJ/mol) |
| --- | --- | --- |
| C-H | [CH]1NCC2CNSC2N1 + [H] (hydrogen atom) | 378 |
| N-H | C1[N]CC2CNSC2N1 + [H] (hydrogen atom) | 401 |
| C-H | [CH]1NCNC2SNCC12 + [H] (hydrogen atom) | 379 |
| C-H | C1NC[C]2CNSC2N1 + [H] (hydrogen atom) | 412 |
| C-H | [CH]1NSC2NCNCC12 + [H] (hydrogen atom) | 393 |
| N-H | C1NCC2C[N]SC2N1 + [H] (hydrogen atom) | 328 |
| C-H | C1NCC2CNS[C]2N1 + [H] (hydrogen atom) | 380 |
| N-H | C1[N]C2SNCC2CN1 + [H] (hydrogen atom) | 400 |